**Computed conformers of CC(=O)O[C@@H](C)C#N (gas phase, atoms numbered as in the SMILES, hydrogens last, ±0.004 eV)**

conformer: shape, relative energy (eV)
1: C1-C2-O4-C5 -179°; C2-O4-C5-C6 85°, 0.000
2: C1-C2-O4-C5 -179°; C2-O4-C5-C6 -69°, 0.087
3: C1-C2-O4-C5 -3°; C2-O4-C5-C6 165°, 0.316